Car of single atoms of B and N, B13N13, calculated

Start (Å):
N (-5.54, 0.09, -0.01); B (-3.83, 0.01, 0.11); N (-2.28, 0.04, -0.04); B (-0.74, 0.01, -0.01); N (1.00, 0.02, -0.12); B (2.74, -0.03, 0.04); N (4.22, -0.00, 0.06); B (5.48, 0.36, -0.01); N (5.42, 1.84, 0.08); B (4.23, 2.21, 0.08); N (2.69, 2.40, -0.02); B (1.88, 3.88, -0.07); N (0.65, 4.40, 0.01); B (-0.97, 4.44, 0.06); N (-2.40, 4.12, -0.15); B (-3.11, 2.69, 0.04); N (-4.46, 2.21, 0.11); B (-5.56, 1.59, -0.06); N (-1.79, -1.71, 0.01); B (-4.93, -1.64, 0.05); N (-4.07, -3.07, -0.06); B (-2.57, -3.02, -0.04); N (4.85, -1.64, -0.05); B (1.71, -1.64, -0.05); N (2.53, -3.00, -0.05); B (4.02, -2.98, -0.07)

Relaxed: B13N13
Energy released: 932 kcal/mol, ±2%


Cube of single atoms of Cl, Na and O, Na8Cl6O4

Start (Å):
O (0.01, -0.08, 0.04); Cl (3.95, -0.03, 0.08); Na (4.10, 1.62, -0.14); Cl (4.15, 3.69, 0.04); Na (2.53, 4.07, 0.05); Na (0.64, 4.05, -0.09); Cl (0.07, 2.75, 0.12); O (0.02, -0.04, 2.88); Na (2.73, -0.04, 4.06); Cl (4.09, 0.64, 4.09); O (4.03, 2.54, 4.10); Na (3.67, 4.13, 4.17); O (1.70, 4.25, 4.11); Na (-0.08, 3.81, 4.07); Na (0.06, 1.90, 4.12); Cl (4.08, -0.00, 2.00); Na (4.10, 4.11, 2.03); Cl (-0.07, 4.09, 2.06)

Relaxed: Na8Cl6O4
Energy released: 1348 kcal/mol, ±2%


Pair of linked rings of single atoms of C and H, C10H14

Start (Å):
C 1.87 -0.02 0.08
C 1.59 0.85 0.06
H 0.82 1.54 -0.01
C -0.03 1.83 -0.08
C -0.86 1.50 -0.02
H -1.40 0.93 0.08
H -1.75 -0.08 -0.04
H -1.60 -0.80 0.08
C -0.89 -1.63 -0.04
H 0.02 -1.76 0.02
H 0.91 -1.45 -0.09
H 1.54 -0.96 -0.08
C 3.69 -0.09 0.06
H 3.44 0.05 1.03
H 2.64 0.09 1.53
H 1.80 0.07 1.77
H 0.95 -0.03 1.50
H 0.34 -0.06 0.90
C 0.13 -0.09 0.08
H 0.35 -0.01 -0.86
C 0.95 0.11 -1.50
C 1.78 0.11 -1.79
C 2.69 0.11 -1.54
H 3.32 -0.05 -0.83

Relaxed: C6H4, C4H2 and 4 H2 (hydrogen)
Energy released: 10166 kJ/mol, ±2%


Spider of single atoms of C and F, C19F20

Start (Å):
C (1.26, 0.01, 0.06); C (0.80, 0.91, 0.02); F (-0.31, 1.14, -0.04); C (-1.14, 0.59, -0.12); C (-1.14, -0.44, -0.04); C (-0.28, -1.24, 0.03); C (0.75, -1.01, -0.07); C (2.32, 0.99, 0.59); C (3.21, 1.39, 1.02); F (3.90, 1.76, 0.12); F (4.77, 2.07, -0.91); C (0.98, 2.32, 0.66); C (1.41, 3.23, 0.95); F (1.61, 4.13, 0.07); F (2.01, 4.76, -0.86); F (-0.97, 2.26, 0.57); C (-1.23, 3.29, 1.04); F (-1.73, 3.93, 0.17); C (-2.00, 4.75, -0.86); C (-2.39, 0.91, 0.66); C (-3.20, 1.24, 1.02); C (-4.08, 1.48, 0.04); F (-4.75, 1.92, -0.82); F (-2.34, -0.89, 0.68); F (-3.31, -1.36, 1.01); C (-3.99, -1.65, 0.08); F (-4.74, -2.02, -0.87); F (-0.98, -2.33, 0.52); F (-1.39, -3.27, 1.01); F (-1.66, -4.01, -0.01); F (-1.87, -4.88, -0.99); C (0.84, -2.24, 0.56); F (1.31, -3.30, 0.97); F (1.63, -4.02, 0.06); F (2.04, -4.80, -0.87); C (2.25, -0.97, 0.63); F (3.31, -1.33, 1.01); F (4.10, -1.50, 0.02); C (4.85, -1.99, -0.89)

Relaxed: C16F9, CF3, 2 CF2 and 2 F2 (fluorine)
Energy released: 190.5 eV, ±2%